## Conformers, computed (gas phase, atoms numbered as in the SMILES, hydrogens last, ±0.1 kcal/mol)

### C[C@H](Sc1cc([N+](=O)[O-])n[nH]1)C(F)(F)F

conformer: shape | relative energy (kcal/mol)
1: C1-C2-S3-C4 -37°; C2-S3-C4-C5 103°; C5-C6-N7-O8 1°; C1-C2-C12-F13 -175° | 0.00
2: C1-C2-S3-C4 -40°; C2-S3-C4-C5 100°; C5-C6-N7-O8 178°; C1-C2-C12-F13 -176° | 0.02
3: C1-C2-S3-C4 152°; C2-S3-C4-C5 -93°; C5-C6-N7-O8 0°; C1-C2-C12-F13 57° | 0.26
4: C1-C2-S3-C4 148°; C2-S3-C4-C5 -98°; C5-C6-N7-O8 -179°; C1-C2-C12-F13 56° | 0.26
5: C1-C2-S3-C4 84°; C2-S3-C4-C5 -88°; C5-C6-N7-O8 1°; C1-C2-C12-F13 -172° | 2.09

### C[C@H](Sc1cccc(/C=N/O)c1)[C@@]1(N(C)CN)OCCS1

1: C1-C2-S3-C4 100°; C2-S3-C4-C5 -117°; C7-C8-C9-N10 -2°; C9-N10-O11-H30 179°; C1-C2-C13-N14 -46° | 0.00
2: C1-C2-S3-C4 127°; C2-S3-C4-C5 138°; C7-C8-C9-N10 0°; C9-N10-O11-H30 -180°; C1-C2-C13-N14 -168° | 0.47
3: C1-C2-S3-C4 -83°; C2-S3-C4-C5 87°; C7-C8-C9-N10 -171°; C9-N10-O11-H30 177°; C1-C2-C13-N14 177° | 0.82
4: C1-C2-S3-C4 -75°; C2-S3-C4-C5 -96°; C7-C8-C9-N10 1°; C9-N10-O11-H30 180°; C1-C2-C13-N14 174° | 1.23
5: C1-C2-S3-C4 146°; C2-S3-C4-C5 -72°; C7-C8-C9-N10 176°; C9-N10-O11-H30 -180°; C1-C2-C13-N14 49° | 1.23

### C[C@H](Sc1cccc(/C=N\O)c1)[C@]1(N(C)CN)OCCS1

1: C1-C2-S3-C4 101°; C2-S3-C4-C5 73°; C7-C8-C9-N10 177°; C9-N10-O11-H30 -179°; C1-C2-C13-N14 49°; hydrogen bond N17-H···O18 2.27 Å | 0.00
2: C1-C2-S3-C4 122°; C2-S3-C4-C5 -59°; C7-C8-C9-N10 -1°; C9-N10-O11-H30 -180°; C1-C2-C13-N14 47° | 0.09
3: C1-C2-S3-C4 122°; C2-S3-C4-C5 -56°; C7-C8-C9-N10 -179°; C9-N10-O11-H30 179°; C1-C2-C13-N14 46°; hydrogen bond N17-H···O18 2.28 Å | 0.17
4: C1-C2-S3-C4 127°; C2-S3-C4-C5 -142°; C7-C8-C9-N10 177°; C9-N10-O11-H30 179°; C1-C2-C13-N14 -54° | 0.17
5: C1-C2-S3-C4 -71°; C2-S3-C4-C5 -106°; C7-C8-C9-N10 166°; C9-N10-O11-H30 -179°; C1-C2-C13-N14 171°; hydrogen bond N17-H···O18 2.28 Å | 0.85

### C[C@H](Sc1cccc(/C=N\O)c1)[C@@]1(N(C)CN)OCCS1

1: C1-C2-S3-C4 143°; C2-S3-C4-C5 -70°; C7-C8-C9-N10 4°; C9-N10-O11-H30 180°; C1-C2-C13-N14 51°; hydrogen bond N17-H···O18 2.29 Å | 0.00
2: C1-C2-S3-C4 165°; C2-S3-C4-C5 -93°; C7-C8-C9-N10 160°; C9-N10-O11-H30 -175°; C1-C2-C13-N14 82° | 0.02
3: C1-C2-S3-C4 106°; C2-S3-C4-C5 -117°; C7-C8-C9-N10 3°; C9-N10-O11-H30 180°; C1-C2-C13-N14 -45°; hydrogen bond N17-H···O18 2.26 Å | 0.78
4: C1-C2-S3-C4 -74°; C2-S3-C4-C5 88°; C7-C8-C9-N10 -176°; C9-N10-O11-H30 -180°; C1-C2-C13-N14 171° | 1.37
5: C1-C2-S3-C4 -75°; C2-S3-C4-C5 -99°; C7-C8-C9-N10 173°; C9-N10-O11-H30 -179°; C1-C2-C13-N14 171° | 1.63

### C[C@H](Sc1cccc2c3c(ccc12)CCC3)c1ccno1

1: C1-C2-S3-C4 -66°; C2-S3-C4-C5 91°; C1-C2-C17-C18 25° | 0.00
2: C1-C2-S3-C4 175°; C2-S3-C4-C5 -89°; C1-C2-C17-C18 -137° | 0.13
3: C1-C2-S3-C4 176°; C2-S3-C4-C5 -89°; C1-C2-C17-C18 -138° | 0.18
4: C1-C2-S3-C4 -172°; C2-S3-C4-C5 103°; C1-C2-C17-C18 -134° | 0.39
5: C1-C2-S3-C4 177°; C2-S3-C4-C5 107°; C1-C2-C17-C18 -144° | 0.46

### C[C@H](Sc1ccns1)c1n[nH]c(CC[C@H]2CC[C@@H](/C=N/O)C2)n1

1: C1-C2-S3-C4 -82°; C2-S3-C4-C5 -157°; C1-C2-C9-N10 4°; N11-C12-C13-C14 139°; C12-C13-C14-C15 -83°; hydrogen bond N11-H···O21 2.00 Å | 0.00
2: C1-C2-S3-C4 -165°; C2-S3-C4-C5 -61°; C1-C2-C9-N10 -125°; N11-C12-C13-C14 -105°; C12-C13-C14-C15 62° | 1.28
3: C1-C2-S3-C4 69°; C2-S3-C4-C5 -114°; C1-C2-C9-N10 -126°; N11-C12-C13-C14 137°; C12-C13-C14-C15 -82°; hydrogen bond N11-H···O21 2.02 Å | 2.73
4: C1-C2-S3-C4 176°; C2-S3-C4-C5 -35°; C1-C2-C9-N10 -139°; N11-C12-C13-C14 -140°; C12-C13-C14-C15 70° | 3.56
5: C1-C2-S3-C4 -60°; C2-S3-C4-C5 -90°; C1-C2-C9-N10 -138°; N11-C12-C13-C14 -118°; C12-C13-C14-C15 63° | 4.32